Relaxed molecules: computed positions (Å); atoms in the order of the SMILES, hydrogens last

C/[N+]([O-])=C\[N+](=O)[O-]:

{"atoms": ["C", "N", "O", "C", "N", "O", "O", "H", "H", "H", "H"],
 "positions": [[0.277, -1.275, 0.61], [-0.118, -0.602, -0.647], [-0.31, -1.36, -1.632], [-0.275, 0.697, -0.788], [-0.082, 1.65, 0.251], [0.241, 1.288, 1.378], [-0.264, 2.815, -0.088], [-0.464, -1.077, 1.376], [1.238, -0.899, 0.939], [0.318, -2.324, 0.346], [-0.562, 1.086, -1.746]]}

N/C(O)=C/C(=O)CF:

{"atoms": ["N", "C", "O", "C", "C", "O", "C", "F", "H", "H", "H", "H", "H", "H"],
 "positions": [[-1.664, -1.071, 1.717], [-0.527, -0.777, 1.067], [0.533, -1.396, 1.519], [-0.46, 0.097, -0.011], [0.796, 0.301, -0.608], [1.857, -0.259, -0.234], [0.935, 1.243, -1.777], [-0.269, 1.823, -2.129], [-2.504, -0.568, 1.511], [-1.613, -1.633, 2.546], [1.295, -1.079, 0.915], [-1.338, 0.599, -0.375], [1.319, 0.69, -2.632], [1.638, 2.031, -1.511]]}